Heats of reaction (calculated, isolated molecules, 298.15 K, ±3 kJ/mol)

reaction: ΔH (kJ/mol)
CN(CC(F)F)C(=O)Cc1ccc(N)cc1 + chlorine, ClCl = CN(C(=O)Cc1ccc(N)cc1)C(Cl)C(F)F + hydrogen chloride, Cl: -113.1
O=[N+]([O-])C1CN1c1ccccc1 + chlorine, ClCl = O=[N+]([O-])C1CN1c1ccc(Cl)cc1 + hydrogen chloride, Cl: -119.9
CN(CC1CO1)C(=O)Cc1ccc(C#N)cc1 + chlorine, ClCl = CN(C(=O)Cc1ccc(C#N)cc1)C(Cl)C1CO1 + hydrogen chloride, Cl: -119.0
C=C(C)C1C=C1F + chlorine, ClCl = C=C(C)C1(Cl)C=C1F + hydrogen chloride, Cl: -136.6
O=S(=O)(Nc1nn[nH]n1)C1CNc2cnncc21 + chlorine, ClCl = O=S(=O)(Nc1nn[nH]n1)C1CNc2cnnc(Cl)c21 + hydrogen chloride, Cl: -120.0
FC(F)(F)OC=CCS + bromine, BrBr = FC(F)(F)OC(Br)C(Br)CS: -108.6
CN(C)N1CCC(CO)CC1=O = CN(C)N1CCC(C=O)CC1=O + hydrogen, [H][H]: 74.5
CON=CC1CCCC1 + methane, C = C=NOC + methylcyclopentane, CC1CCCC1: 30.4
CC(=O)CC(=O)Nc1cccc(CO)c1 + hydrogen cyanide, C#N = CC(O)(C#N)CC(=O)Nc1cccc(CO)c1: -49.1
O=C(CF)c1cccc(O)c1 + chlorine, ClCl = O=C(c1cccc(O)c1)C(F)Cl + hydrogen chloride, Cl: -121.5
C=CC1CCC(N(C)C)CC1 + hydrogen bromide, Br = CN(C)C1CCC(CCBr)CC1: -71.4
OCC(O)C(O)B(O)O + methane, C = ethanol, CCO + OCC(O)B(O)O: 31.3